Reaction thermochemistry (computed, gas phase, 298.15 K, ±0.5 kcal/mol)

| reaction | type | reaction enthalpy (kcal/mol) | Gibbs energy of reaction (kcal/mol) | log10 K |
| --- | --- | --- | --- | --- |
| CC(=O)OCO + O=NO ⇌ CC(=O)OCON=O + O | reverse of the hydrolysis of the nitrite | -0.3 | 0.2 | -0.1 |
| CCC(Cl)ON=O + Cl ⇌ CCCON=O + ClCl | reverse of the chlorination of a saturated carbon | 31.4 | 30.9 | -22.6 |
| O=NOCCCl + Cl ⇌ CCON=O + ClCl | reverse of the chlorination of a saturated carbon | 26.9 | 26.2 | -19.2 |
| COC(C)=O + CON=O ⇌ COC(=O)CON=O + C | reverse of the exchange of groups with methane | -1.2 | 1.9 | -1.4 |
| CP(C)CO + O=NO ⇌ CP(C)CON=O + O | reverse of the hydrolysis of the nitrite | -6.3 | -5.2 | 3.8 |
| CS(=O)C(Cl)ON=O + Cl ⇌ CS(=O)CON=O + ClCl | reverse of the chlorination of a saturated carbon | 28.4 | 28.0 | -20.5 |
| N#CCC(Cl)ON=O + Cl ⇌ N#CCCON=O + ClCl | reverse of the chlorination of a saturated carbon | 29.6 | 28.8 | -21.1 |
| NCO + O=NO ⇌ NCON=O + O | reverse of the hydrolysis of the nitrite | -5.8 | -4.9 | 3.6 |